Computed reaction thermochemistry (isolated molecules, 298.15 K, ±2 to 6 kJ/mol)

reaction: type, ΔH (kJ/mol)
- CC(C)C1CCCC(C(N)=O)O1 + ClCl → CC(C)C1(Cl)CCCC(C(N)=O)O1 + Cl: chlorination of a saturated carbon, -144.4
- CC(C)C1CCCC(C(N)=O)O1 + ClCl → CC(CCl)C1CCCC(C(N)=O)O1 + Cl: chlorination of a saturated carbon, -118.1
- CC(C)C1CCCC(C(N)=O)O1 + O → CC(C)C1CCCC(C(=O)O)O1 + N: hydrolysis of the C(=O)-N bond, 16.2
- CC(C)C1CCCC(C(N)=O)O1 + C → CC + CCC1CCCC(C(N)=O)O1: exchange of groups with methane, 14.8
- COC(=O)c1cnncc1C(C)C#Cc1cccnc1Cl + [H][H] → COC(=O)c1cnncc1C(C)C=Cc1cccnc1Cl: hydrogenation of the C#C bond to C=C, -169.0
- COC(=O)c1cnncc1C(C)C#Cc1cccnc1Cl + O → CC(C#Cc1cccnc1Cl)c1cnncc1C(=O)O + CO: hydrolysis of the C(=O)-O bond, 23.0
- COC(=O)c1cnncc1C(C)C#Cc1cccnc1Cl + ClCl → CC(C#Cc1cccnc1Cl)c1cnncc1C(=O)OCCl + Cl: chlorination of a saturated carbon, -107.9
- COC(=O)c1cnncc1C(C)C#Cc1cccnc1Cl + O[N+](=O)[O-] → COC(=O)c1c(C(C)C#Cc2cccnc2Cl)cnnc1[N+](=O)[O-] + O: nitration of the aromatic ring with nitric acid, -95.1
- CC(=O)c1c(C)cc2ocnc2c1Cc1ccccc1 + O → Cc1cc2ocnc2c(Cc2ccccc2)c1C(C)(O)O: hydration of the carbonyl group, 9.0
- CC(=O)c1c(C)cc2ocnc2c1Cc1ccccc1 + C → CC(=O)c1c(C)cc2ocnc2c1C + Cc1ccccc1: exchange of groups with methane, 20.9
- CC(=O)c1c(C)cc2ocnc2c1Cc1ccccc1 + C#N → Cc1cc2ocnc2c(Cc2ccccc2)c1C(C)(O)C#N: addition of hydrogen cyanide to the carbonyl group, -8.7
- CC(=O)c1c(C)cc2ocnc2c1Cc1ccccc1 + ClCl → Cc1cc2ocnc2c(Cc2ccccc2)c1C(=O)CCl + Cl: chlorination of a saturated carbon, -107.1
- C=CCC(C)(C)C(=O)OC + O → COC(=O)C(C)(C)CC(C)O: addition of water to the C=C bond, -55.4
- C=CCC(C)(C)C(=O)OC + Br → COC(=O)C(C)(C)CC(C)Br: addition of hydrogen bromide to the C=C bond, -77.0
- C=CCC(C)(C)C(=O)OC + O → COC(=O)C(C)(C)CCCO: addition of water to the C=C bond, -32.9
- C=CCC(C)(C)C(=O)OC + [H][H] → CCCC(C)(C)C(=O)OC: hydrogenation of the C=C bond, -125.0
- O=C1OC([N+](=O)[O-])CC1CO → C=C1CC([N+](=O)[O-])OC1=O + O: loss of water, 43.7
- O=C1OC([N+](=O)[O-])CC1CO → O=CC1CC([N+](=O)[O-])OC1=O + [H][H]: loss of hydrogen from the alcohol, 87.0
- O=C1OC([N+](=O)[O-])CC1CO + 3 [H][H] → NC1CC(CO)C(=O)O1 + 2 O: reduction of the nitro group with hydrogen, -469.2
- O=C1OC([N+](=O)[O-])CC1CO + C → CC1CC([N+](=O)[O-])OC1=O + CO: exchange of groups with methane, 28.7
- CC(C)(C)c1ccc(Cl)nc1 + ClCl → CC(C)(CCl)c1ccc(Cl)nc1 + Cl: chlorination of a saturated carbon, -117.0
- CC(C)(C)c1ccc(Cl)nc1 + ClCl → CC(C)(C)c1cnc(Cl)c(Cl)c1 + Cl: chlorination of the aromatic ring, -112.5
- CC(C)(C)c1ccc(Cl)nc1 + C → CC + CC(C)c1ccc(Cl)nc1: exchange of groups with methane, 15.6
- CC(C)(C)c1ccc(Cl)nc1 + O[N+](=O)[O-] → CC(C)(C)c1cnc(Cl)cc1[N+](=O)[O-] + O: nitration of the aromatic ring with nitric acid, -88.7
- C#Cc1cc(C=Nc2nncs2)ccc1SC(=O)Nc1ccc[nH]1 + O[N+](=O)[O-] → C#Cc1cc(C=Nc2nncs2)ccc1SC(=O)Nc1cc([N+](=O)[O-])c[nH]1 + O: nitration of the aromatic ring with nitric acid, -128.5
- C#Cc1cc(C=Nc2nncs2)ccc1SC(=O)Nc1ccc[nH]1 + C → C#C + Cc1cc(C=Nc2nncs2)ccc1SC(=O)Nc1ccc[nH]1: exchange of groups with methane, 25.7
- C#Cc1cc(C=Nc2nncs2)ccc1SC(=O)Nc1ccc[nH]1 + ClCl → C#Cc1cc(C=Nc2nncs2)ccc1SC(=O)Nc1ccc(Cl)[nH]1 + Cl: chlorination of the aromatic ring, -110.2
- C#Cc1cc(C=Nc2nncs2)ccc1SC(=O)Nc1ccc[nH]1 + OO → C#Cc1cc(C=Nc2nncs2)ccc1S(=O)C(=O)Nc1ccc[nH]1 + O: oxidation of the sulfur atom with hydrogen peroxide, -190.5
- C#CCOC(=O)CS + [H][H] → C=CCOC(=O)CS: hydrogenation of the C#C bond to C=C, -180.9
- C#CCOC(=O)CS + ClCl → C#CC(Cl)OC(=O)CS + Cl: chlorination of a saturated carbon, -109.9
- C#CCOC(=O)CS + O → C#CCO + O=C(O)CS: hydrolysis of the C(=O)-O bond, 13.7
- C#CCOC(=O)CS + C → C#CCOC(C)=O + CS: exchange of groups with methane, 2.8